**Reaction enthalpies from bond strengths (computed, isolated molecules, 298.15 K, bond dissociation enthalpies in kJ/mol, from a machine-learned potential, ±2 kJ/mol)**

CCc1ncc([N+](=O)[O-])cn1 + Br (hydrogen bromide) -> CBr (bromomethane) + Cc1ncc([N+](=O)[O-])cn1
Broken: C-C in CCc1ncc([N+](=O)[O-])cn1 335, Br-H in Br (hydrogen bromide) 365
Formed: C-Br in CBr (bromomethane) 294, C-H in Cc1ncc([N+](=O)[O-])cn1 386
ΔH = 700 - 680 = 20 kJ/mol